Enthalpies of homolysis, calculated (isolated molecules, 298.15 K, ±0.6 kcal/mol):

**C=CCNc1cccc(NC(C)=O)c1**

bond: radicals formed | enthalpy of homolysis (kcal/mol)
C-H: C=CCNc1cc[c]c(NC(C)=O)c1 + hydrogen atom, [H] | 114.1
C-H: C=CCNc1[c]ccc(NC(C)=O)c1 + hydrogen atom, [H] | 113.9
C-H: C=CCNc1c[c]cc(NC(C)=O)c1 + hydrogen atom, [H] | 112.6
C-H: C=CCNc1[c]c(NC(C)=O)ccc1 + hydrogen atom, [H] | 112.5
C-H: [CH]=CCNc1cccc(NC(C)=O)c1 + hydrogen atom, [H] | 111.4
C-N: C=CCNc1c[c]ccc1 + CC([NH])=O | 110.0
C-H: C=[C]CNc1cccc(NC(C)=O)c1 + hydrogen atom, [H] | 108.0
C-N: C=CC[NH] + CC(=O)Nc1c[c]ccc1 | 101.6
C-H: [CH2]C(=O)Nc1cccc(NCC=C)c1 + hydrogen atom, [H] | 97.8
N-H: C=CCNc1cccc([N]C(C)=O)c1 + hydrogen atom, [H] | 95.5
C-C: vinyl radical, [CH]=C + [CH2]Nc1cccc(NC(C)=O)c1 | 91.3
N-H: C=CC[N]c1cccc(NC(C)=O)c1 + hydrogen atom, [H] | 89.5
C-C: C=CCNc1cccc(N[C]=O)c1 + methyl radical, [CH3] | 87.6
C-N: C=CCNc1cccc([NH])c1 + acetyl radical, C[C]=O | 83.1
C-H: C=C[CH]Nc1cccc(NC(C)=O)c1 + hydrogen atom, [H] | 78.2
C-N: allyl radical, [CH2]C=C + CC(=O)Nc1cccc([NH])c1 | 59.0

**C=CCNC(=O)c1cccc(CO)c1**

C-H: C=CCNC(=O)c1cc[c]c(CO)c1 + hydrogen atom, [H] | 112.7
C-H: C=CCNC(=O)c1c[c]cc(CO)c1 + hydrogen atom, [H] | 112.7
C-H: C=CCNC(=O)c1[c]c(CO)ccc1 + hydrogen atom, [H] | 111.3
C-H: [CH]=CCNC(=O)c1cccc(CO)c1 + hydrogen atom, [H] | 111.2
C-H: C=CCNC(=O)c1[c]ccc(CO)c1 + hydrogen atom, [H] | 110.9
C-H: C=[C]CNC(=O)c1cccc(CO)c1 + hydrogen atom, [H] | 109.0
N-H: C=CC[N]C(=O)c1cccc(CO)c1 + hydrogen atom, [H] | 106.4
O-H: C=CCNC(=O)c1cccc(C[O])c1 + hydrogen atom, [H] | 104.9
C-C: C=CCN[C]=O + OCc1c[c]ccc1 | 101.1
C-C: C=CCNC(=O)c1c[c]ccc1 + [CH2]O | 99.3
C-N: C=CC[NH] + O=[C]c1cccc(CO)c1 | 96.5
C-C: vinyl radical, [CH]=C + [CH2]NC(=O)c1cccc(CO)c1 | 93.2
C-H: C=CCNC(=O)c1cccc([CH]O)c1 + hydrogen atom, [H] | 83.0
C-O: [CH2]c1cccc(C(=O)NCC=C)c1 + hydroxyl radical, [OH] | 81.5
C-N: allyl radical, [CH2]C=C + [NH]C(=O)c1cccc(CO)c1 | 79.5
C-H: C=C[CH]NC(=O)c1cccc(CO)c1 + hydrogen atom, [H] | 78.9

**O=C1CC(c2ccco2)C(=O)N1**

N-H: O=C1CC(c2ccco2)C(=O)[N]1 + hydrogen atom, [H] | 123.2
C-H: O=C1CC(c2[c]cco2)C(=O)N1 + hydrogen atom, [H] | 120.3
C-H: O=C1CC(c2cc[c]o2)C(=O)N1 + hydrogen atom, [H] | 120.2
C-H: O=C1CC(c2c[c]co2)C(=O)N1 + hydrogen atom, [H] | 120.2
C-C: O=C1[CH]CC(=O)N1 + [c]1ccco1 | 104.9
C-H: O=C1[CH]C(c2ccco2)C(=O)N1 + hydrogen atom, [H] | 96.0
C-H: O=C1C[C](c2ccco2)C(=O)N1 + hydrogen atom, [H] | 76.6

**CC(=O)CNC(=O)OCO**

N-H: CC(=O)C[N]C(=O)OCO + hydrogen atom, [H] | 110.3
O-H: CC(=O)CNC(=O)OC[O] + hydrogen atom, [H] | 107.5
C-N: CC(=O)C[NH] + O=[C]OCO | 104.2
C-O: [CH2]OC(=O)NCC(C)=O + hydroxyl radical, [OH] | 101.3
C-O: CC(=O)CN[C]=O + [O]CO | 99.5
C-H: CC(=O)CNC(=O)O[CH]O + hydrogen atom, [H] | 97.9
C-H: [CH2]C(=O)CNC(=O)OCO + hydrogen atom, [H] | 96.4
C-O: CC(=O)CNC([O])=O + [CH2]O | 94.1
C-N: [CH2]C(C)=O + [NH]C(=O)OCO | 92.7
C-C: methyl radical, [CH3] + O=[C]CNC(=O)OCO | 87.0
C-H: CC(=O)[CH]NC(=O)OCO + hydrogen atom, [H] | 81.8
C-C: acetyl radical, C[C]=O + [CH2]NC(=O)OCO | 78.5

**COC(=O)c1c(S(N)(=O)=O)ccnc1C=NO**

C-H: COC(=O)c1c(S(N)(=O)=O)[c]cnc1C=NO + hydrogen atom, [H] | 116.1
N-H: COC(=O)c1c(S([NH])(=O)=O)ccnc1C=NO + hydrogen atom, [H] | 110.2
C-H: COC(=O)c1c(S(N)(=O)=O)c[c]nc1C=NO + hydrogen atom, [H] | 108.3
C-C: CO[C]=O + NS(=O)(=O)c1[c]c(C=NO)ncc1 | 106.9
C-C: COC(=O)c1[c]nccc1S(N)(=O)=O + [CH]=NO | 106.8
C-H: COC(=O)c1c(S(N)(=O)=O)ccnc1[C]=NO + hydrogen atom, [H] | 105.4
C-H: [CH2]OC(=O)c1c(S(N)(=O)=O)ccnc1C=NO + hydrogen atom, [H] | 100.4
C-O: methoxy radical, C[O] + NS(=O)(=O)c1ccnc(C=NO)c1[C]=O | 97.0
C-O: methyl radical, [CH3] + NS(=O)(=O)c1ccnc(C=NO)c1C([O])=O | 92.0
C-S: COC(=O)c1[c]ccnc1C=NO + N[S](=O)=O | 85.2
O-H: COC(=O)c1c(S(N)(=O)=O)ccnc1C=N[O] + hydrogen atom, [H] | 84.3
N-S: COC(=O)c1c([S](=O)=O)ccnc1C=NO + amino radical, [NH2] | 81.8
N-O: COC(=O)c1c(S(N)(=O)=O)ccnc1C=[N] + hydroxyl radical, [OH] | 63.3